Conformers of OCC[C@@H]1CC[C@@H](C(F)(F)F)CC1 (calculated, isolated molecules, atoms numbered as in the SMILES, hydrogens last, from a machine-learned potential, ±0.004 eV):

conformer: shape | relative energy (eV)
- 1: H14-O1-C2-C3 176°; O1-C2-C3-C4 57°; C2-C3-C4-C5 -177°; C6-C7-C8-F9 62°; C3 on C4 equatorial; C8 on C7 equatorial | 0.000
- 2: H14-O1-C2-C3 67°; O1-C2-C3-C4 -61°; C2-C3-C4-C5 -61°; C6-C7-C8-F9 -58°; C3 on C4 equatorial; C8 on C7 equatorial | 0.029
- 3: H14-O1-C2-C3 177°; O1-C2-C3-C4 175°; C2-C3-C4-C5 -174°; C6-C7-C8-F9 -178°; C3 on C4 equatorial; C8 on C7 equatorial | 0.031
- 4: H14-O1-C2-C3 -61°; O1-C2-C3-C4 177°; C2-C3-C4-C5 -174°; C6-C7-C8-F9 -58°; C3 on C4 equatorial; C8 on C7 equatorial | 0.034
- 5: H14-O1-C2-C3 -177°; O1-C2-C3-C4 -77°; C2-C3-C4-C5 -172°; C6-C7-C8-F9 -58°; C3 on C4 equatorial; C8 on C7 equatorial | 0.047